# Conformers (calculated, gas phase, atoms numbered as in the SMILES, hydrogens last, from a machine-learned potential, ±0.1 kcal/mol)

## C=C(C)CC(=O)[C@@H](O)[S@@](C)=O

conformer  shape                                                                                                                      ΔE (kcal/mol)
1          C1-C2-C4-C5 109°; C2-C4-C5-O6 116°; C4-C5-C7-O8 173°; C5-C7-O8-H20 7°; C5-C7-S9-C10 -50°; hydrogen bond O8-H···O6 1.97 Å   0.00
2          C1-C2-C4-C5 -105°; C2-C4-C5-O6 -36°; C4-C5-C7-O8 172°; C5-C7-O8-H20 7°; C5-C7-S9-C10 -48°; hydrogen bond O8-H···O6 1.97 Å  0.68
3          C1-C2-C4-C5 119°; C2-C4-C5-O6 105°; C4-C5-C7-O8 -5°; C5-C7-O8-H20 85°; C5-C7-S9-C10 160°; hydrogen bond O8-H···O11 2.00 Å  1.56

## C=C(C)CC(=O)[C@@H](O)[S@](C)=O

conformer  shape                                                                                                                      ΔE (kcal/mol)
1          C1-C2-C4-C5 107°; C2-C4-C5-O6 111°; C4-C5-C7-O8 171°; C5-C7-O8-H20 10°; C5-C7-S9-C10 179°; hydrogen bond O8-H···O6 1.96 Å  0.00
2          C1-C2-C4-C5 -19°; C2-C4-C5-O6 103°; C4-C5-C7-O8 167°; C5-C7-O8-H20 12°; C5-C7-S9-C10 177°; hydrogen bond O8-H···O6 1.97 Å  0.76
3          C1-C2-C4-C5 -58°; C2-C4-C5-O6 117°; C4-C5-C7-O8 171°; C5-C7-O8-H20 9°; C5-C7-S9-C10 180°; hydrogen bond O8-H···O6 1.95 Å   0.90

## C#CC/C=C\C(=C)C=C

conformer  shape                                                 ΔE (kcal/mol)
1          C2-C3-C4-C5 -105°; C4-C5-C6-C7 50°; C5-C6-C8-C9 7°    0.00
2          C2-C3-C4-C5 135°; C4-C5-C6-C7 53°; C5-C6-C8-C9 8°     0.41
3          C2-C3-C4-C5 123°; C4-C5-C6-C7 110°; C5-C6-C8-C9 2°    1.04
4          C2-C3-C4-C5 128°; C4-C5-C6-C7 -106°; C5-C6-C8-C9 -2°  1.42

## O[C@@H](c1ccccc1)[C@@H]1CCC[C@H](F)CCO1

conformer  shape                                                                                    ΔE (kcal/mol)
1          H18-O1-C2-C3 -173°; O1-C2-C3-C4 45°; O1-C2-C9-C10 176°; hydrogen bond O1-H···O17 2.20 Å  0.00
2          H18-O1-C2-C3 -80°; O1-C2-C3-C4 20°; O1-C2-C9-C10 69°; hydrogen bond O1-H···O17 2.13 Å    0.54
3          H18-O1-C2-C3 60°; O1-C2-C3-C4 46°; O1-C2-C9-C10 -173°                                    1.88
4          H18-O1-C2-C3 -149°; O1-C2-C3-C4 46°; O1-C2-C9-C10 179°; hydrogen bond O1-H···O17 2.13 Å  2.02

## O[C@@H](c1ccccc1)[C@H]1CCC[C@@H](F)CCO1

conformer  shape                                                                                      ΔE (kcal/mol)
1          H18-O1-C2-C3 -171°; O1-C2-C3-C4 -164°; O1-C2-C9-C10 -67°; hydrogen bond O1-H···O17 2.19 Å  0.00
2          H18-O1-C2-C3 52°; O1-C2-C3-C4 -145°; O1-C2-C9-C10 59°                                      1.05
3          H18-O1-C2-C3 -172°; O1-C2-C3-C4 -163°; O1-C2-C9-C10 -61°; hydrogen bond O1-H···O17 2.25 Å  1.07
4          H18-O1-C2-C3 173°; O1-C2-C3-C4 31°; O1-C2-C9-C10 54°                                       1.90
5          H18-O1-C2-C3 -171°; O1-C2-C3-C4 -168°; O1-C2-C9-C10 -67°; hydrogen bond O1-H···O17 2.19 Å  2.33

## O[C@@H](c1ccccc1)[C@H]1CCC[C@H](F)CCO1

conformer  shape                                                                                      ΔE (kcal/mol)
1          H18-O1-C2-C3 -175°; O1-C2-C3-C4 17°; O1-C2-C9-C10 -66°; hydrogen bond O1-H···O17 2.22 Å    0.00
2          H18-O1-C2-C3 -171°; O1-C2-C3-C4 -165°; O1-C2-C9-C10 -67°; hydrogen bond O1-H···O17 2.20 Å  0.05
3          H18-O1-C2-C3 -91°; O1-C2-C3-C4 25°; O1-C2-C9-C10 176°; hydrogen bond O1-H···O17 2.14 Å     0.12
4          H18-O1-C2-C3 61°; O1-C2-C3-C4 -159°; O1-C2-C9-C10 -53°                                     0.62
5          H18-O1-C2-C3 47°; O1-C2-C3-C4 45°; O1-C2-C9-C10 58°                                        0.96